# Tautomeric equilibria, calculated (isolated molecules, 298.15 K, ±0.7 kcal/mol)

tautomer A                  tautomer B              ΔH (A to B) (kcal/mol)  ΔG (A to B) (kcal/mol)
N#CN1C(=NN)CC(F)=C1CN       N#Cn1c(NN)cc(F)c1CN     -0.3                    -0.3
N#Cn1nccc1CCCn1nn[nH]c1=NN  N#Cn1nccc1CCCn1nnnc1NN  -6.8                    -6.4
N#Cn1nccc1CCCn1[nH]nnc1=NN  N#Cn1nccc1CCCn1nnnc1NN  -27.3                   -26.9
N#Cn1nccc1CCCN1NNN=C1N=N    N#Cn1nccc1CCCn1nnnc1NN  -50.2                   -49.9
N#Cn1nnc(=O)[nH]1           N#Cn1nnc(O)n1           -13.6                   -13.3